Computed bond lengths and angles of O=C(Nc1cnccc1CC(=O)C1CCC1)c1nnn[nH]1 (isolated molecules, atoms numbered as in the SMILES, hydrogens last)

bond: length (Å)
O1=C2: 1.219
C2-N3: 1.350
N3-C4: 1.410
C4:C5: 1.396
C5:N6: 1.331
N6:C7: 1.335
C7:C8: 1.387
C8:C9: 1.391
C9-C10: 1.504
C10-C11: 1.525
C11=O12: 1.214
C11-C13: 1.494
C13-C14: 1.558
C14-C15: 1.545
C15-C16: 1.545
C2-C17: 1.484
C17:N18: 1.313
N18:N19: 1.358
N19:N20: 1.294
N20:N21: 1.337
C9:C4: 1.397
C16-C13: 1.536
N21:C17: 1.336
N3-H22: 1.017
C5-H23: 1.080
C7-H24: 1.082
C8-H25: 1.082
C10-H26: 1.089
C10-H27: 1.094
C13-H28: 1.092
C14-H29: 1.090
C14-H30: 1.087
C15-H31: 1.086
C15-H32: 1.088
C16-H33: 1.086
C16-H34: 1.088
N21-H35: 1.006

angle: value (degrees)
O1-C2-N3: 127.2
O1-C2-C17: 119.6
N3-C2-C17: 113.2
C2-N3-C4: 124.8
N3-C4-C5: 121.3
N3-C4-C9: 119.5
C5-C4-C9: 119.1
C4-C5-N6: 123.4
C5-N6-C7: 117.4
N6-C7-C8: 123.3
C7-C8-C9: 119.7
C8-C9-C10: 120.6
C8-C9-C4: 117.0
C10-C9-C4: 122.3